# Enthalpies of isomers, calculated (gas phase, 298.15 K)

## C8H12O2 (±0.8 kJ/mol)

isomer: ΔH relative to the lowest isomer listed (kJ/mol)
O=C[C@@H]1CCC[C@@H](C=O)C1: 0.0
O=C[C@@H]1CCC[C@H](C=O)C1: 0.3

## C15H22N8O (±1.4 kJ/mol)

CN(c1cc2c(N)ccnc2cc1NN)[C@@H]1CC[C@](C=O)(NN)N1: 0.0
CN(c1cc2c(N)ccnc2cc1NN)[C@@H]1CC[C@@](C=O)(NN)N1: 12.4

## C5H10N2O2 (±1.7 kJ/mol)

NC[C@@H]1C(=O)OC[C@H]1N: 0.0
NC[C@@H]1COC(=O)[C@@H]1N: 4.2
CC(=O)N[C@@H]1N[C@@H]1CO: 78.5
CC(=O)O[C@@H]1N[C@H]1CN: 100.2
COC[N@@]1C[C@@H]1C(N)=O: 127.8
CC(=O)NN1CCCO1: 218.3
CO[N@@]1C[C@@H]1NC(C)=O: 261.6
CC(C)[C@@H]1CN1[N+](=O)[O-]: 417.6

## C12H10N2O2 (±1.1 kJ/mol)

N#CC[C@@H]1C(=O)NC(=O)[C@H]1c1ccccc1: 0.0
N#CC[C@@H]1C(=O)NC(=O)[C@@H]1c1ccccc1: 2.6

## C9H11NOS (±2 kJ/mol)

CSc1ccc(NC(C)=O)cc1: 0.0
CC(=O)NC/C=C/c1cccs1: 59.8
C/N=C(\Cc1cccs1)C(C)=O: 114.6
C=C(C)C/C(=N\O)c1cccs1: 240.6
C#C[C@@H](C=C)S/C=C\NC(C)=O: 282.0

## C15H21N (±1.1 kJ/mol)

c1ccc(C[C@@H]2CCC[C@H](C3CC3)N2)cc1: 0.0
c1ccc(C[C@@H]2CCC[C@@H](C3CC3)N2)cc1: 9.2

## C4H6ClF3OS (±0.8 kJ/mol)

C[S@@](=O)[C@@H](Cl)CC(F)(F)F: 0.0
C[S@@](=O)[C@H](Cl)CC(F)(F)F: 1.7

## C2H2ClNO2 (±1.2 kJ/mol)

O=NO/C=C\Cl: 0.0
O=[N+]([O-])/C=C/Cl: 7.4